Conformers, calculated (gas phase, atoms numbered as in the SMILES, hydrogens last, ±0.4 kJ/mol)

**O=S(=O)(N[C@@]12CCC[C@@H]1C2)[C@H]1CNC[C@@H]2CC[C@]21O**

| conformer | shape | ΔE (kJ/mol) |
| --- | --- | --- |
| 1 | O1-S2-N4-C5 -18°; S2-N4-C5-C6 88°; O1-S2-C11-C12 -57°; C17-C18-O19-H41 -160°; hydrogen bond O19-H···N13 2.05 Å | 0.0 |
| 2 | O1-S2-N4-C5 147°; S2-N4-C5-C6 -72°; O1-S2-C11-C12 -73°; C17-C18-O19-H41 -33° | 3.8 |
| 3 | O1-S2-N4-C5 -21°; S2-N4-C5-C6 71°; O1-S2-C11-C12 172°; C17-C18-O19-H41 -160°; hydrogen bond O19-H···N13 2.04 Å | 5.2 |
| 4 | O1-S2-N4-C5 -11°; S2-N4-C5-C6 -76°; O1-S2-C11-C12 170°; C17-C18-O19-H41 56° | 5.6 |
| 5 | O1-S2-N4-C5 -15°; S2-N4-C5-C6 -60°; O1-S2-C11-C12 -55°; C17-C18-O19-H41 -160°; hydrogen bond O19-H···N13 2.06 Å | 6.9 |

**O=S(=O)(N[C@@]12CCC[C@@H]1C2)[C@H]1CNC[C@H]2CC[C@]21O**

| conformer | shape | ΔE (kJ/mol) |
| --- | --- | --- |
| 1 | O1-S2-N4-C5 -56°; S2-N4-C5-C6 -95°; O1-S2-C11-C12 -173°; C17-C18-O19-H41 75°; hydrogen bond O19-H···O1 2.04 Å | 0.0 |
| 2 | O1-S2-N4-C5 11°; S2-N4-C5-C6 -83°; O1-S2-C11-C12 58°; C17-C18-O19-H41 81°; S2 on C11 equatorial; C16 on C15 axial; C17 on C18 axial; O19 on C18 equatorial; hydrogen bond O19-H···O3 2.02 Å | 3.7 |
| 3 | O1-S2-N4-C5 -154°; S2-N4-C5-C6 70°; O1-S2-C11-C12 -49°; C17-C18-O19-H41 79°; hydrogen bond O19-H···O3 2.00 Å | 8.1 |
| 4 | O1-S2-N4-C5 -17°; S2-N4-C5-C6 -64°; O1-S2-C11-C12 -47°; C17-C18-O19-H41 79°; hydrogen bond O19-H···O3 1.98 Å | 11.5 |
| 5 | O1-S2-N4-C5 174°; S2-N4-C5-C6 160°; O1-S2-C11-C12 -83°; C17-C18-O19-H41 -44°; S2 on C11 equatorial; C16 on C15 axial; C17 on C18 axial; O19 on C18 equatorial | 21.8 |